# Reaction enthalpies from bond strengths, calculated (isolated molecules, 298.15 K, bond dissociation enthalpies in kJ/mol, ±2 kJ/mol)

CCC1CCN(CC)C1 + N -> CN + CCN1CCC(C)C1
Broken: C-C in CCC1CCN(CC)C1 374.9, N-H in N 448.6
Formed: C-N in CN 352.4, C-H in CCN1CCC(C)C1 424.6
ΔH = 823.5 - 777.0 = 46.5 kJ/mol

CCC1CCN(Cl)C1 + C -> CCC + ClN1CCCC1
Broken: C-C in CCC1CCN(Cl)C1 363.5, C-H in C 438.0
Formed: C-C in CCC 372.4, C-H in ClN1CCCC1 409.8
ΔH = 801.5 - 782.2 = 19.3 kJ/mol

CCC1CCN(F)C1 + F -> CCF + FN1CCCC1
Broken: C-C in CCC1CCN(F)C1 361.8, F-H in F 570.3
Formed: C-F in CCF 473.2, C-H in FN1CCCC1 409.8
ΔH = 932.1 - 883.0 = 49.1 kJ/mol